**Conformers, computed (isolated molecules, atoms numbered as in the SMILES, hydrogens last, ±0.1 kcal/mol)**

**C#C[C@@H]1CN[C@](F)(N(C)C[Si](C)(C)C)[C@H](C(=O)O)C1**

conformer: shape, energy above the lowest (kcal/mol)
1: N5-C6-N8-C9 -167°; C6-N8-C10-Si11 -129°; N8-C10-Si11-C12 -175°; C6-C15-C16-O17 146°; C15-C16-O18-H40 -2°; C2 on C3 axial; F7 on C6 axial; N8 on C6 equatorial; C16 on C15 axial; hydrogen bond O18-H···N5 1.92 Å, 0.00
2: N5-C6-N8-C9 53°; C6-N8-C10-Si11 154°; N8-C10-Si11-C12 -26°; C6-C15-C16-O17 126°; C15-C16-O18-H40 13°; hydrogen bond O18-H···N5 2.05 Å, 3.39
3: N5-C6-N8-C9 179°; C6-N8-C10-Si11 -131°; N8-C10-Si11-C12 -56°; C6-C15-C16-O17 -62°; C15-C16-O18-H40 179°, 3.60
4: N5-C6-N8-C9 176°; C6-N8-C10-Si11 -132°; N8-C10-Si11-C12 -175°; C6-C15-C16-O17 118°; C15-C16-O18-H40 179°, 3.61
5: N5-C6-N8-C9 174°; C6-N8-C10-Si11 58°; N8-C10-Si11-C12 47°; C6-C15-C16-O17 117°; C15-C16-O18-H40 178°, 4.76

**C#C[C@@H]1CN[C@@](OC(F)(F)F)(C(C)C)C1**

1: N5-C6-O7-C8 71°; C6-O7-C8-F9 -39°; N5-C6-C12-C13 174°, 0.00
2: N5-C6-O7-C8 -34°; C6-O7-C8-F9 -54°; N5-C6-C12-C13 -58°, 0.53
3: N5-C6-O7-C8 175°; C6-O7-C8-F9 37°; N5-C6-C12-C13 -54°, 0.58
4: N5-C6-O7-C8 -23°; C6-O7-C8-F9 75°; N5-C6-C12-C13 69°, 1.46

**C#C[C@@H]1CN[C@@H](P(C)C)C[C@@H]1OC**

1: N5-C6-P7-C8 51°; C10-C11-O12-C13 81°; C2 on C3 equatorial; P7 on C6 equatorial; O12 on C11 axial, 0.00
2: N5-C6-P7-C8 -177°; C10-C11-O12-C13 83°; C2 on C3 equatorial; P7 on C6 equatorial; O12 on C11 axial, 0.21
3: N5-C6-P7-C8 -52°; C10-C11-O12-C13 132°; C2 on C3 equatorial; P7 on C6 equatorial; O12 on C11 axial, 0.35
4: N5-C6-P7-C8 81°; C10-C11-O12-C13 135°; C2 on C3 equatorial; P7 on C6 equatorial; O12 on C11 axial, 0.38
5: N5-C6-P7-C8 -66°; C10-C11-O12-C13 83°; C2 on C3 equatorial; P7 on C6 equatorial; O12 on C11 axial, 0.55

**C#C[C@@H]1CN[C@H](P(C)C)C[C@H]1OC**

1: N5-C6-P7-C8 72°; C10-C11-O12-C13 -159°; C2 on C3 axial; P7 on C6 equatorial; O12 on C11 axial, 0.00
2: N5-C6-P7-C8 -46°; C10-C11-O12-C13 -73°; C2 on C3 axial; P7 on C6 equatorial; O12 on C11 axial, 0.09
3: N5-C6-P7-C8 55°; C10-C11-O12-C13 -159°; C2 on C3 axial; P7 on C6 equatorial; O12 on C11 axial, 0.43
4: N5-C6-P7-C8 -169°; C10-C11-O12-C13 -69°; C2 on C3 axial; P7 on C6 equatorial; O12 on C11 axial, 2.25
5: N5-C6-P7-C8 -167°; C10-C11-O12-C13 -163°; C2 on C3 axial; P7 on C6 equatorial; O12 on C11 axial, 2.33

**C#C[C@@H]1CN[C@@H](S(=O)(=O)c2cccc(S(N)(=O)=O)c2)C1**

1: N5-C6-S7-O8 60°; C6-S7-C10-C11 91°; C13-C14-S15-N16 100°; C14-S15-N16-H30 118°, 0.00
2: N5-C6-S7-O8 75°; C6-S7-C10-C11 83°; C13-C14-S15-N16 99°; C14-S15-N16-H30 -113°, 0.65
3: N5-C6-S7-O8 -172°; C6-S7-C10-C11 -89°; C13-C14-S15-N16 -100°; C14-S15-N16-H30 -116°, 0.73
4: N5-C6-S7-O8 -171°; C6-S7-C10-C11 96°; C13-C14-S15-N16 89°; C14-S15-N16-H30 111°, 1.14
5: N5-C6-S7-O8 74°; C6-S7-C10-C11 81°; C13-C14-S15-N16 -119°; C14-S15-N16-H30 -125°, 1.24

**C#C[C@@H]1CN[C@@H](S(C)(=O)=O)S1**

1: N5-C6-S7-C8 -73°; hydrogen bond N5-H···O10 2.27 Å, 0.00
2: N5-C6-S7-C8 60°, 0.48
3: N5-C6-S7-C8 180°, 1.05
4: N5-C6-S7-C8 161°; hydrogen bond N5-H···O10 2.23 Å, 1.36
5: N5-C6-S7-C8 -71°, 3.08